## Computed geometry (isolated molecules, Å, at the energy minimum)

31
C13H16O2
C 2.877 -0.293 0.320
H -0.359 -0.154 -4.769
C 0.887 1.547 2.321
H 3.079 0.737 0.613
C -0.624 -0.693 1.283
O 0.675 1.342 0.934
H -1.858 1.075 1.394
C 0.349 -1.223 -1.633
C 0.000 1.156 -1.660
H 3.660 -0.942 0.700
H 2.851 -0.352 -0.769
H -0.375 -0.757 2.341
H 1.221 2.574 2.428
C 0.526 -0.006 0.549
O 1.665 -0.763 0.892
H -0.033 1.412 2.893
H -4.657 -1.612 3.062
C -3.026 -0.599 1.857
H 0.167 -2.226 -3.517
C 0.293 -0.005 -0.953
H -0.460 2.008 -3.573
H 0.592 -2.124 -1.086
C -0.234 1.100 -3.032
C -0.178 -0.114 -3.704
H -0.699 -1.714 0.913
C -1.955 0.032 1.091
C -3.890 -1.140 2.501
C 0.116 -1.278 -3.000
H -2.223 0.039 0.033
H -0.038 2.099 -1.136
H 1.651 0.872 2.708

Structure: C#CCCC(OC)(OC)c1ccccc1

23
C7H14O2
H -0.718 -2.695 0.669
C 0.222 -0.100 -0.286
H 1.297 0.531 2.139
H 0.663 1.844 -1.937
O -0.978 0.341 -0.898
H 2.248 1.044 -1.844
H -1.040 2.214 -0.001
H -1.354 -2.008 2.161
H 0.105 -1.996 -1.291
H 1.753 -1.483 -0.878
C -0.062 -0.686 1.087
C -1.670 1.339 -0.166
C -1.090 -1.780 1.131
H 0.878 -0.731 -2.234
C 1.515 1.632 -1.290
C 0.781 -1.148 -1.234
H 0.334 -0.693 3.147
H -2.006 0.966 0.803
H -1.992 -1.493 0.590
H 1.974 2.567 -0.981
H -2.531 1.614 -0.768
C 0.560 -0.254 2.184
O 1.110 0.977 -0.102

Structure: C=C(C)C(C)(OC)OC

27
C7H15BO4
H 0.674 3.293 2.586
C 1.951 -1.976 -0.334
H 1.928 0.036 1.127
H 2.049 -2.970 -0.761
H -1.759 1.393 1.248
C -2.039 -1.580 0.242
H -1.552 -2.538 0.164
O 0.667 2.333 2.610
C -1.348 -0.441 0.192
H 0.245 -1.153 -2.528
B 0.752 1.810 1.353
O 0.562 -1.759 -0.163
O 0.530 0.349 -1.123
C -0.023 -0.113 -2.348
C 0.856 0.237 1.213
H -1.110 -0.024 -2.349
H -3.101 0.773 0.295
C -2.021 0.896 0.312
O 0.817 2.656 0.291
H 2.388 -1.245 -1.015
H -3.113 -1.558 0.371
C 0.163 -0.426 0.024
H 0.518 -0.258 2.123
H 0.398 0.515 -3.127
H 2.483 -1.948 0.617
H 0.818 2.133 -0.521
H -1.732 1.566 -0.498

Structure: C=C(C)C(CB(O)O)(OC)OC

26
C8H14F2O2
C -1.632 -1.576 0.317
H -1.346 1.653 1.754
H 2.097 0.773 -0.392
C -1.404 1.955 0.708
C 1.348 0.086 -0.780
H 1.132 0.384 -1.804
H -1.468 3.037 0.641
C -1.057 -0.639 -0.436
H 2.353 0.218 1.775
O 0.336 -0.173 1.411
H -2.453 -2.161 -0.076
H -2.295 1.508 0.263
C 1.358 0.551 2.078
F 3.232 -1.255 -1.168
C -1.503 -0.345 -1.838
H 1.875 -1.804 0.183
O -0.230 1.587 -0.000
H 1.230 0.348 3.137
F 1.284 -2.091 -1.690
H 1.268 1.622 1.899
C 0.090 0.213 0.079
H -0.759 -0.676 -2.563
H -2.435 -0.861 -2.054
H -1.651 0.725 -1.985
H -1.296 -1.777 1.322
C 1.926 -1.304 -0.783

Structure: C=C(C)C(CC(F)F)(OC)OC